## Weakest bonds of unstable molecules (computed, isolated molecules, 298.15 K, machine-learned potential, ±0.6 kcal/mol)

| molecule | weakest bond | bond dissociation enthalpy (kcal/mol) |
| --- | --- | --- |
| CC(Cc1ccccc1)O[N+](=O)[O-] | N-O | 42.8 |